Bond lengths and angles, computed (gas phase, atoms numbered as in the SMILES, hydrogens last)

C=C[C@@H](Cl)CCCO

bond: length (Å)
C1=C2: 1.331
C2-C3: 1.490
C3-Cl4: 1.810
C3-C5: 1.520
C5-C6: 1.525
C6-C7: 1.519
C7-O8: 1.423
C1-H9: 1.082
C1-H10: 1.080
C2-H11: 1.084
C3-H12: 1.087
C5-H13: 1.091
C5-H14: 1.092
C6-H15: 1.091
C6-H16: 1.093
C7-H17: 1.089
C7-H18: 1.093
O8-H19: 0.959

angle: value (degrees)
C1-C2-C3: 123.0
C2-C3-Cl4: 108.4
C2-C3-C5: 112.4
Cl4-C3-C5: 109.8
C3-C5-C6: 115.0
C5-C6-C7: 113.7
C6-C7-O8: 112.9

COCC(=O)C(=O)C1CCC1

bond: length (Å)
C1-O2: 1.415
O2-C3: 1.393
C3-C4: 1.516
C4=O5: 1.208
C4-C6: 1.537
C6=O7: 1.213
C6-C8: 1.492
C8-C9: 1.537
C9-C10: 1.545
C10-C11: 1.544
C11-C8: 1.558
C1-H12: 1.085
C1-H13: 1.090
C1-H14: 1.094
C3-H15: 1.097
C3-H16: 1.091
C8-H17: 1.089
C9-H18: 1.087
C9-H19: 1.088
C10-H20: 1.088
C10-H21: 1.087
C11-H22: 1.086
C11-H23: 1.090

angle: value (degrees)
C1-O2-C3: 112.8
O2-C3-C4: 113.5
C3-C4-O5: 124.1
C3-C4-C6: 115.6
O5-C4-C6: 120.3
C4-C6-O7: 118.8
C4-C6-C8: 116.5
O7-C6-C8: 124.7
C6-C8-C9: 118.4
C6-C8-C11: 115.5
C9-C8-C11: 88.6
C8-C9-C10: 88.5
C9-C10-C11: 88.8
C10-C11-C8: 87.8

CC(O)(O)c1ccncc1

bond: length (Å)
C1-C2: 1.517
C2-O3: 1.409
C2-O4: 1.408
C2-C5: 1.516
C5:C6: 1.391
C6:C7: 1.389
C7:N8: 1.336
N8:C9: 1.335
C9:C10: 1.390
C10:C5: 1.389
C1-H11: 1.090
C1-H12: 1.087
C1-H13: 1.087
O3-H14: 0.962
O4-H15: 0.961
C6-H16: 1.081
C7-H17: 1.082
C9-H18: 1.082
C10-H19: 1.079

angle: value (degrees)
C1-C2-O3: 105.9
C1-C2-O4: 111.4
C1-C2-C5: 111.2
O3-C2-O4: 110.3
O3-C2-C5: 111.4
O4-C2-C5: 106.7
C2-C5-C6: 120.1
C2-C5-C10: 122.0
C6-C5-C10: 117.9
C5-C6-C7: 118.9
C6-C7-N8: 123.9
C7-N8-C9: 116.6
N8-C9-C10: 124.0
C9-C10-C5: 118.7